Computed reaction enthalpies from bond strengths (isolated molecules, 298.15 K, bond dissociation enthalpies in kJ/mol, from a machine-learned potential, ±3 kJ/mol)

CC(=O)Nc1cccc([N+](=O)[O-])c1F + Cl → CC(=O)Cl + Nc1cccc([N+](=O)[O-])c1F; broken C-N in CC(=O)Nc1cccc([N+](=O)[O-])c1F 352.2, Cl-H in Cl 431.1; formed C-Cl in CC(=O)Cl 352.4, N-H in Nc1cccc([N+](=O)[O-])c1F 387.3; ΔH 783.3 - 739.7 = 43.6 kJ/mol